Computed deprotonation enthalpies (isolated molecules, 298.15 K, machine-learned potential, ±0.03 eV):

**Cc1cc(C(F)(F)C(N)=O)c(C)nc1F**

{"ion_formed": "Cc1cc(C(F)(F)C([NH-])=O)c(C)nc1F", "atom": "N", "deprotonation_enthalpy_ev": 14.891}

**Cc1cc(C(F)(F)F)c(NCC=NO)[nH]1**

{"ion_formed": "Cc1cc(C(F)(F)F)c(NCC=N[O-])[nH]1", "atom": "O", "deprotonation_enthalpy_ev": 14.512}
{"ion_formed": "Cc1cc(C(F)(F)F)c(NCC=NO)[n-]1", "atom": "N", "deprotonation_enthalpy_ev": 14.737}
{"ion_formed": "Cc1cc(C(F)(F)F)c([N-]CC=NO)[nH]1", "atom": "N", "deprotonation_enthalpy_ev": 15.315}

**Cc1cc(C(F)F)c(OC(CO)c2nccnn2)nc1S(C)(=O)=O**

{"ion_formed": "[CH2-]S(=O)(=O)c1nc(OC(CO)c2nccnn2)c(C(F)F)cc1C", "atom": "C", "deprotonation_enthalpy_ev": 15.353}
{"ion_formed": "Cc1cc(C(F)F)c(OC(C[O-])c2nccnn2)nc1S(C)(=O)=O", "atom": "O", "deprotonation_enthalpy_ev": 15.543}

**Cc1cc(C(N)=O)nnc1O**

{"ion_formed": "Cc1cc(C(N)=O)nnc1[O-]", "atom": "O", "deprotonation_enthalpy_ev": 14.433}
{"ion_formed": "Cc1cc(C([NH-])=O)nnc1O", "atom": "N", "deprotonation_enthalpy_ev": 15.562}

**Cc1cc(C(O)c2c(S)cccc2OCS(N)(=O)=O)n[nH]1**

{"ion_formed": "Cc1cc(C(O)c2c([S-])cccc2OCS(N)(=O)=O)n[nH]1", "atom": "S", "deprotonation_enthalpy_ev": 14.116}
{"ion_formed": "Cc1cc(C(O)c2c(S)cccc2OCS([NH-])(=O)=O)n[nH]1", "atom": "N", "deprotonation_enthalpy_ev": 14.463}
{"ion_formed": "Cc1cc(C(O)c2c(S)cccc2OCS(N)(=O)=O)n[n-]1", "atom": "N", "deprotonation_enthalpy_ev": 14.477}
{"ion_formed": "Cc1cc(C(O)c2c(S)cccc2O[CH-]S(N)(=O)=O)n[nH]1", "atom": "C", "deprotonation_enthalpy_ev": 15.578}